Tautomers (calculated, isolated molecules, 298.15 K, machine-learned potential, ±2 kJ/mol)

tautomer A	tautomer B	ΔH (A to B) (kJ/mol)	ΔG (A to B) (kJ/mol)	B at equilibrium (%)
COc1ccc(CC=S)cc1	COc1ccc(C=CS)cc1	-14.3	-16.1	>99
CP(C)C(=S)Cc1ccc(F)cc1	CP(C)C(S)=Cc1ccc(F)cc1	-1.2	-1.8	67
CP(C)CC(=S)c1cccs1	CP(C)C=C(S)c1cccs1	16.4	12.6	<1
CP(C)CC(N)=S	CP(C)CC(=N)S	37.9	37.1	<1
CP(C)CC(N)=S	CP(C)C=C(N)S	51.4	50.7	<1